# Conformers of CC(=O)ON(N)C(=O)O (computed, isolated molecules, atoms numbered as in the SMILES, hydrogens last, machine-learned potential, ±0.004 eV)

conformer	shape	ΔE (eV)
1	C1-C2-O4-N5 174°; C2-O4-N5-N6 82°; O4-N5-N6-H13 41°; O4-N5-C7-O8 26°; N5-C7-O9-H15 8°	0.000
2	C1-C2-O4-N5 166°; C2-O4-N5-N6 -146°; O4-N5-N6-H13 -109°; O4-N5-C7-O8 122°; N5-C7-O9-H15 -7°; hydrogen bond O9-H···O3 1.74 Å	0.047
3	C1-C2-O4-N5 178°; C2-O4-N5-N6 -84°; O4-N5-N6-H13 -121°; O4-N5-C7-O8 151°; N5-C7-O9-H15 -176°	0.047
4	C1-C2-O4-N5 -177°; C2-O4-N5-N6 78°; O4-N5-N6-H13 -119°; O4-N5-C7-O8 -151°; N5-C7-O9-H15 -10°	0.088
5	C1-C2-O4-N5 -3°; C2-O4-N5-N6 -136°; O4-N5-N6-H13 -37°; O4-N5-C7-O8 -33°; N5-C7-O9-H15 -10°	0.120